Computed positions (bohr) and forces (hartree/bohr, ±0.00018), a distorted molecule. Atoms in the order of the SMILES, hydrogens last

CC(C)[C@@H]1C(=O)N[C@@H]1N(C)C

Energy above the relaxed shape: 0.1846 hartree

atom x y z Fx Fy Fz
C1 0.884 -5.207 2.168 0.0023 -0.0002 -0.0006
C2 -0.081 -2.554 1.570 -0.0031 -0.0010 0.0076
C3 0.236 -0.839 3.865 0.0018 0.0000 0.0015
C4 1.307 -1.582 -0.771 -0.1360 -0.0587 -0.0315
C5 3.279 -0.150 -0.469 0.4123 -0.2190 0.1794
O6 5.912 -1.068 0.497 -0.1273 0.0381 -0.0463
N7 3.032 1.975 -1.015 -0.0805 0.2110 -0.0740
C8 0.622 1.027 -1.967 -0.0827 0.0339 -0.0418
N9 -1.588 2.329 -1.042 0.0008 0.0012 -0.0014
C10 -1.419 5.022 -1.562 0.0006 -0.0001 -0.0013
C11 -3.813 1.283 -2.271 -0.0004 -0.0014 -0.0007
H12 -0.040 -5.947 3.853 -0.0009 0.0007 -0.0004
H13 2.915 -5.161 2.512 -0.0002 0.0012 -0.0007
H14 0.526 -6.508 0.611 -0.0002 -0.0001 -0.0001
H15 -2.094 -2.672 1.120 0.0009 0.0004 -0.0011
H16 -0.846 -1.588 5.451 -0.0004 0.0002 -0.0012
H17 -0.413 1.069 3.468 -0.0008 0.0002 0.0005
H18 2.217 -0.763 4.437 0.0001 -0.0003 -0.0014
H19 1.454 -3.070 -2.189 0.0045 0.0030 0.0020
H20 4.078 3.443 -1.631 0.0062 -0.0098 0.0084
H21 0.601 0.949 -4.051 0.0030 -0.0001 0.0008
H22 0.177 5.831 -0.552 0.0001 0.0007 0.0004
H23 -1.209 5.422 -3.596 -0.0002 0.0000 0.0006
H24 -3.133 5.943 -0.901 0.0002 0.0001 0.0003
H25 -3.795 1.613 -4.326 0.0001 0.0001 0.0006
H26 -3.914 -0.744 -1.946 0.0000 -0.0001 0.0001
H27 -5.501 2.155 -1.487 0.0001 0.0000 0.0002